## Computed conformers (isolated molecules, atoms numbered as in the SMILES, hydrogens last, ±0.004 eV)

### O=C(CBr)NCC1CC1

{"conformer": "1", "shape": "O1-C2-C3-Br4 180°; O1-C2-N5-C6 3°; C2-N5-C6-C7 93°; N5-C6-C7-C8 -150°", "energy_above_the_lowest_ev": 0.000}
{"conformer": "2", "shape": "O1-C2-C3-Br4 -180°; O1-C2-N5-C6 -2°; C2-N5-C6-C7 -131°; N5-C6-C7-C8 -81°", "energy_above_the_lowest_ev": 0.010}
{"conformer": "3", "shape": "O1-C2-C3-Br4 -178°; O1-C2-N5-C6 2°; C2-N5-C6-C7 120°; N5-C6-C7-C8 81°", "energy_above_the_lowest_ev": 0.011}
{"conformer": "4", "shape": "O1-C2-C3-Br4 176°; O1-C2-N5-C6 0°; C2-N5-C6-C7 -99°; N5-C6-C7-C8 39°", "energy_above_the_lowest_ev": 0.035}

### CC(=O)NCC(=O)Br

{"conformer": "1", "shape": "C1-C2-N4-C5 -170°; C2-N4-C5-C6 80°; N4-C5-C6-O7 2°", "energy_above_the_lowest_ev": 0.000}
{"conformer": "2", "shape": "C1-C2-N4-C5 -179°; C2-N4-C5-C6 178°; N4-C5-C6-O7 0°", "energy_above_the_lowest_ev": 0.022}
{"conformer": "3", "shape": "C1-C2-N4-C5 169°; C2-N4-C5-C6 -61°; N4-C5-C6-O7 150°", "energy_above_the_lowest_ev": 0.034}
{"conformer": "4", "shape": "C1-C2-N4-C5 -14°; C2-N4-C5-C6 -74°; N4-C5-C6-O7 2°", "energy_above_the_lowest_ev": 0.139}

### C=C(C)/C=C(/O)CF

{"conformer": "1", "shape": "C1-C2-C4-C5 -43°; C4-C5-O6-H15 160°; C4-C5-C7-F8 -144°", "energy_above_the_lowest_ev": 0.000}
{"conformer": "2", "shape": "C1-C2-C4-C5 42°; C4-C5-O6-H15 6°; C4-C5-C7-F8 -97°", "energy_above_the_lowest_ev": 0.049}
{"conformer": "3", "shape": "C1-C2-C4-C5 -177°; C4-C5-O6-H15 160°; C4-C5-C7-F8 -144°", "energy_above_the_lowest_ev": 0.053}
{"conformer": "4", "shape": "C1-C2-C4-C5 179°; C4-C5-O6-H15 -5°; C4-C5-C7-F8 91°", "energy_above_the_lowest_ev": 0.082}
{"conformer": "5", "shape": "C1-C2-C4-C5 -51°; C4-C5-O6-H15 2°; C4-C5-C7-F8 -123°", "energy_above_the_lowest_ev": 0.096}

### C=C(C)/C=C(\O)CF

{"conformer": "1", "shape": "C1-C2-C4-C5 -44°; C4-C5-O6-H15 -3°; C4-C5-C7-F8 -1°", "energy_above_the_lowest_ev": 0.000}
{"conformer": "2", "shape": "C1-C2-C4-C5 -178°; C4-C5-O6-H15 -161°; C4-C5-C7-F8 137°", "energy_above_the_lowest_ev": 0.013}
{"conformer": "3", "shape": "C1-C2-C4-C5 -43°; C4-C5-O6-H15 -6°; C4-C5-C7-F8 111°", "energy_above_the_lowest_ev": 0.027}
{"conformer": "4", "shape": "C1-C2-C4-C5 -6°; C4-C5-O6-H15 -163°; C4-C5-C7-F8 137°", "energy_above_the_lowest_ev": 0.061}
{"conformer": "5", "shape": "C1-C2-C4-C5 -180°; C4-C5-O6-H15 5°; C4-C5-C7-F8 -115°", "energy_above_the_lowest_ev": 0.072}